Conformers of C=CCCC(=O)CC(=O)O, computed (gas phase, atoms numbered as in the SMILES, hydrogens last, ±0.1 kcal/mol)

conformer	shape	relative energy (kcal/mol)
1	C1-C2-C3-C4 113°; C2-C3-C4-C5 68°; C3-C4-C5-O6 12°; C4-C5-C7-C8 -156°; C5-C7-C8-O9 157°; hydrogen bond O10-H···O6 1.75 Å	0.00
2	C1-C2-C3-C4 114°; C2-C3-C4-C5 -54°; C3-C4-C5-O6 116°; C4-C5-C7-C8 132°; C5-C7-C8-O9 -142°; hydrogen bond O10-H···O6 1.82 Å	0.14
3	C1-C2-C3-C4 0°; C2-C3-C4-C5 -180°; C3-C4-C5-O6 -1°; C4-C5-C7-C8 180°; C5-C7-C8-O9 -180°; hydrogen bond O10-H···O6 1.72 Å	0.48
4	C1-C2-C3-C4 119°; C2-C3-C4-C5 179°; C3-C4-C5-O6 7°; C4-C5-C7-C8 76°; C5-C7-C8-O9 -8°	0.52
5	C1-C2-C3-C4 115°; C2-C3-C4-C5 70°; C3-C4-C5-O6 3°; C4-C5-C7-C8 -74°; C5-C7-C8-O9 6°	0.52